Bonds broken and formed, computed (isolated molecules, 298.15 K, bond dissociation enthalpies in kJ/mol, ±2 kJ/mol)

CC(=O)c1cc(C(=O)O)ccn1 + ammonia, N → methylamine, CN + O=Cc1cc(C(=O)O)ccn1
Broken: C-C in CC(=O)c1cc(C(=O)O)ccn1 372, N-H in ammonia, N 449
Formed: C-N in methylamine, CN 352, C-H in O=Cc1cc(C(=O)O)ccn1 392
ΔH = 821 - 744 = 77 kJ/mol

CCCCOO + chlorine, ClCl → chloromethane, CCl + OOCCCCl
Broken: C-C in CCCCOO 374, Cl-Cl in chlorine, ClCl 242
Formed: C-Cl in chloromethane, CCl 350, C-Cl in OOCCCCl 358
ΔH = 616 - 708 = -92 kJ/mol

O=C(CCO)Nc1cccc(S)c1 + hydrogen, [H][H] → O=CCCO + Nc1cccc(S)c1
Broken: C-N in O=C(CCO)Nc1cccc(S)c1 357, H-H in hydrogen, [H][H] 435
Formed: C-H in O=CCCO 377, N-H in Nc1cccc(S)c1 382
ΔH = 792 - 759 = 33 kJ/mol

Sc1ccc(S)o1 + hydrogen fluoride, F → Fc1ccc(S)o1 + hydrogen sulfide, S
Broken: C-S in Sc1ccc(S)o1 394, F-H in hydrogen fluoride, F 570
Formed: C-F in Fc1ccc(S)o1 545, S-H in hydrogen sulfide, S 380
ΔH = 964 - 925 = 39 kJ/mol

CC(C)c1nc(-c2ccccc2)c[nH]1 + chloromethane, CCl → isobutane, CC(C)C + Clc1nc(-c2ccccc2)c[nH]1
Broken: C-C in CC(C)c1nc(-c2ccccc2)c[nH]1 451, C-Cl in chloromethane, CCl 350
Formed: C-C in isobutane, CC(C)C 369, C-Cl in Clc1nc(-c2ccccc2)c[nH]1 414
ΔH = 801 - 783 = 18 kJ/mol